Calculated effects of one substituent (isolated molecules, 298.15 K, from a machine-learned potential, ±2 kJ/mol)

Bond dissociation enthalpy

substituent: molecule, product, bond dissociation enthalpy (kJ/mol)
methyl: Cc1cccc(NC(=O)C[N+](=O)[O-])c1, Cc1cccc([N]C(=O)C[N+](=O)[O-])c1 + [H], 408
hydroxymethyl: O=C(C[N+](=O)[O-])Nc1cccc(CO)c1, O=C(C[N+](=O)[O-])[N]c1cccc(CO)c1 + [H], 411
mercapto: O=C(C[N+](=O)[O-])Nc1cccc(S)c1, O=C(C[N+](=O)[O-])[N]c1cccc(S)c1 + [H], 410
carbamoyl: NC(=O)c1cccc(NC(=O)C[N+](=O)[O-])c1, NC(=O)c1cccc([N]C(=O)C[N+](=O)[O-])c1 + [H], 409
H: O=C(C[N+](=O)[O-])Nc1ccccc1, O=C(C[N+](=O)[O-])[N]c1ccccc1 + [H], 410
chloro: O=C(C[N+](=O)[O-])Nc1cccc(Cl)c1, O=C(C[N+](=O)[O-])[N]c1cccc(Cl)c1 + [H], 410
vinyl: C=Cc1cccc(NC(=O)C[N+](=O)[O-])c1, C=Cc1cccc([N]C(=O)C[N+](=O)[O-])c1 + [H], 408
hydroxy: O=C(C[N+](=O)[O-])Nc1cccc(O)c1, O=C(C[N+](=O)[O-])[N]c1cccc(O)c1 + [H], 415

Deprotonation enthalpy

substituent: molecule, product, deprotonation enthalpy (kJ/mol)
methylsulfonyl: COC(=O)CC(O)CS(C)(=O)=O, COC(=O)CC(O)[CH-]S(C)(=O)=O, 1499
nitro: COC(=O)CC(O)C[N+](=O)[O-], COC(=O)CC(O)[CH-][N+](=O)[O-], 1438
cyano: COC(=O)CC(O)CC#N, COC(=O)CC(O)[CH-]C#N, 1514
carbamoyl: COC(=O)CC(O)CC(N)=O, COC(=O)CC(O)[CH-]C(N)=O, 1523
acetyl: COC(=O)CC(O)CC(C)=O, COC(=O)CC(O)[CH-]C(C)=O, 1479
formyl: COC(=O)CC(O)CC=O, COC(=O)CC(O)[CH-]C=O, 1471
carboxy: COC(=O)CC(O)CC(=O)O, COC(=O)CC(O)[CH-]C(=O)O, 1493